**Conformers of CC(=O)ONCCN (computed, gas phase, atoms numbered as in the SMILES, hydrogens last, from a machine-learned potential, ±0.4 kJ/mol)**

conformer: shape | ΔE (kJ/mol)
1: C1-C2-O4-N5 179°; C2-O4-N5-C6 107°; O4-N5-C6-C7 -64°; N5-C6-C7-N8 -61°; C6-C7-N8-H17 83°; hydrogen bond N5-H···O3 2.07 Å; hydrogen bond N8-H···O3 2.21 Å | 0.00
2: C1-C2-O4-N5 -179°; C2-O4-N5-C6 97°; O4-N5-C6-C7 74°; N5-C6-C7-N8 62°; C6-C7-N8-H17 -175°; hydrogen bond N5-H···O3 2.05 Å | 2.53
3: C1-C2-O4-N5 -178°; C2-O4-N5-C6 89°; O4-N5-C6-C7 -174°; N5-C6-C7-N8 61°; C6-C7-N8-H17 -172° | 4.07
4: C1-C2-O4-N5 -178°; C2-O4-N5-C6 95°; O4-N5-C6-C7 176°; N5-C6-C7-N8 -68°; C6-C7-N8-H17 175°; hydrogen bond N5-H···O3 2.05 Å | 5.99
5: C1-C2-O4-N5 179°; C2-O4-N5-C6 101°; O4-N5-C6-C7 -178°; N5-C6-C7-N8 63°; C6-C7-N8-H17 -71°; hydrogen bond N5-H···O3 2.02 Å | 8.01